## Reaction enthalpies from bond strengths, calculated (gas phase, 298.15 K, bond dissociation enthalpies in kcal/mol, from a machine-learned potential, ±0.5 kcal/mol)

O=C(CS)CBr + OO -> OCBr + O=C(O)CS: ΔH -71.3 kcal/mol
  broken: C-C in O=C(CS)CBr 81.7, O-O in OO 50.1
  formed: C-O in OCBr 95.0, C-O in O=C(O)CS 108.1

O=C(CS)CCl + CCl -> C + O=C(CS)C(Cl)Cl: ΔH -0.3 kcal/mol
  broken: H-C in O=C(CS)CCl 90.3, C-Cl in CCl 83.6
  formed: H-C in C 104.7, C-Cl in O=C(CS)C(Cl)Cl 69.5